Dissociation curves (calculated, gas phase, molecules kept rigid in the shapes that they have in contact, zero with the same shapes far apart, ±0.1 kcal/mol):

CN(C)/C=C/F and ethylene oxide, C1CO1, C···C

distance (Å): energy (kcal/mol)
3.04: -2.0
3.24: -4.4
3.44: -4.9
3.64: -4.6
3.84: -4.0
4.14: -3.1
4.44: -2.3
4.94: -1.4
5.44: -0.9
6.44: -0.4
7.44: -0.2
9.44: -0.1

CO[SiH2]CCl and acetaldehyde, CC=O, Si···C

3.38: -3.3
3.58: -4.9
3.78: -5.3
3.98: -5.1
4.18: -4.6
4.48: -3.7
4.78: -2.9
5.28: -1.9
5.78: -1.3
6.78: -0.6
7.78: -0.4
9.78: -0.2

C=CC1CC1 and phenol, Oc1ccccc1, C···H

1.97: -2.6
2.17: -4.4
2.37: -4.8
2.57: -4.6
2.77: -4.0
3.07: -3.1
3.37: -2.3
3.87: -1.4
4.37: -0.8
5.37: -0.3
6.37: -0.2
8.37: 0.0

F[C@@H]1C[C@@H]1Br and phenol, Oc1ccccc1, Br···C

3.43: -2.6
3.63: -5.7
3.83: -6.4
4.03: -6.0
4.23: -5.3
4.53: -4.2
4.83: -3.2
5.33: -2.0
5.83: -1.3
6.83: -0.6
7.83: -0.3
9.83: -0.1